Calculated bond strengths (isolated molecules, 298.15 K, from a machine-learned potential, ±0.4 kcal/mol)

**FC(F)(F)OCC=S**

| bond | radicals formed | bond dissociation enthalpy (kcal/mol) |
| --- | --- | --- |
| C-F | fluorine atom ([F]) + F[C](F)OCC=S | 127.9 |
| C-O | F[C](F)F + [O]CC=S | 103.2 |
| C-H | FC(F)(F)OC[C]=S + hydrogen atom ([H]) | 91.2 |
| C-C | [CH2]OC(F)(F)F + [CH]=S | 82.7 |
| C-H | FC(F)(F)O[CH]C=S + hydrogen atom ([H]) | 75.9 |
| C-O | [O]C(F)(F)F + [CH2]C=S | 75.8 |

**C#CC=C=CCS**

| bond | radicals formed | bond dissociation enthalpy (kcal/mol) |
| --- | --- | --- |
| C-H | [C]#CC=C=CCS + hydrogen atom ([H]) | 129.7 |
| C-C | [C]#C + [CH]=C=CCS | 113.5 |
| S-H | C#CC=C=CC[S] + hydrogen atom ([H]) | 86.8 |
| C-H | C#CC=C=C[CH]S + hydrogen atom ([H]) | 83.8 |
| C-H | C#CC=C=[C]CS + hydrogen atom ([H]) | 83.5 |
| C-H | C#C[C]=C=CCS + hydrogen atom ([H]) | 81.5 |
| C-C | [CH]=C=CC#C + [CH2]S | 67.5 |
| C-S | C#CC=C=C[CH2] + sulfanyl radical ([SH]) | 61.4 |

**C=C(C)N(C#N)C(=O)O**

| bond | radicals formed | bond dissociation enthalpy (kcal/mol) |
| --- | --- | --- |
| C-H | [CH]=C(C)N(C#N)C(=O)O + hydrogen atom ([H]) | 113.1 |
| O-H | C=C(C)N(C#N)C([O])=O + hydrogen atom ([H]) | 110.1 |
| C-O | C=C(C)N([C]=O)C#N + hydroxyl radical ([OH]) | 107.4 |
| C-C | C=[C]N(C#N)C(=O)O + methyl radical ([CH3]) | 103.7 |
| C-N | C=C(C)[N]C(=O)O + [C]#N | 99.1 |
| C-N | C=[C]C + N#C[N]C(=O)O | 95.1 |
| C-H | [CH2]C(=C)N(C#N)C(=O)O + hydrogen atom ([H]) | 89.2 |
| C-N | C=C(C)[N]C#N + O=[C]O | 71.1 |

**NC(=O)CC=CF**

| bond | radicals formed | bond dissociation enthalpy (kcal/mol) |
| --- | --- | --- |
| C-F | [CH]=CCC(N)=O + fluorine atom ([F]) | 124.4 |
| C-H | NC(=O)CC=[C]F + hydrogen atom ([H]) | 113.8 |
| N-H | [NH]C(=O)CC=CF + hydrogen atom ([H]) | 112.1 |
| C-H | NC(=O)C[C]=CF + hydrogen atom ([H]) | 112.0 |
| C-C | [CH2]C(N)=O + [CH]=CF | 101.1 |
| C-N | amino radical ([NH2]) + O=[C]CC=CF | 98.9 |
| C-H | NC(=O)[CH]C=CF + hydrogen atom ([H]) | 81.6 |
| C-C | N[C]=O + [CH2]C=CF | 72.4 |

**CC(=O)C1NC1C=O**

| bond | radicals formed | bond dissociation enthalpy (kcal/mol) |
| --- | --- | --- |
| C-H | CC(=O)[C]1NC1C=O + hydrogen atom ([H]) | 101.4 |
| C-H | CC(=O)C1N[C]1C=O + hydrogen atom ([H]) | 99.3 |
| N-H | CC(=O)C1[N]C1C=O + hydrogen atom ([H]) | 99.1 |
| C-H | [CH2]C(=O)C1NC1C=O + hydrogen atom ([H]) | 96.2 |
| C-H | CC(=O)C1NC1[C]=O + hydrogen atom ([H]) | 91.7 |
| C-C | acetyl radical (C[C]=O) + O=CC1[CH]N1 | 90.5 |
| C-C | CC(=O)C1[CH]N1 + formyl radical ([CH]=O) | 89.6 |
| C-C | methyl radical ([CH3]) + O=[C]C1NC1C=O | 88.2 |

**C=CCCC#CN**

| bond | radicals formed | bond dissociation enthalpy (kcal/mol) |
| --- | --- | --- |
| C-N | [C]#CCCC=C + amino radical ([NH2]) | 119.2 |
| C-H | [CH]=CCCC#CN + hydrogen atom ([H]) | 110.9 |
| C-C | [CH2]CC=C + [C]#CN | 108.7 |
| C-H | C=[C]CCC#CN + hydrogen atom ([H]) | 107.6 |
| C-C | vinyl radical ([CH]=C) + [CH2]CC#CN | 101.1 |
| C-H | C=CC[CH]C#CN + hydrogen atom ([H]) | 87.9 |
| C-H | C=C[CH]CC#CN + hydrogen atom ([H]) | 86.1 |
| N-H | C=CCCC#C[NH] + hydrogen atom ([H]) | 85.2 |
| C-C | allyl radical ([CH2]C=C) + [CH2]C#CN | 61.9 |

**C=CCCCC#N**

| bond | radicals formed | bond dissociation enthalpy (kcal/mol) |
| --- | --- | --- |
| C-C | [CH2]CCC=C + [C]#N | 122.1 |
| C-H | [CH]=CCCCC#N + hydrogen atom ([H]) | 111.6 |
| C-H | C=[C]CCCC#N + hydrogen atom ([H]) | 107.8 |
| C-C | vinyl radical ([CH]=C) + [CH2]CCC#N | 101.2 |
| C-H | C=CC[CH]CC#N + hydrogen atom ([H]) | 100.6 |
| C-H | C=CCC[CH]C#N + hydrogen atom ([H]) | 93.5 |
| C-H | C=C[CH]CCC#N + hydrogen atom ([H]) | 86.6 |
| C-C | [CH2]CC=C + [CH2]C#N | 84.3 |
| C-C | allyl radical ([CH2]C=C) + [CH2]CC#N | 76.8 |

**CSC[Si](C)(C)C**

| bond | radicals formed | bond dissociation enthalpy (kcal/mol) |
| --- | --- | --- |
| C-H | [CH2][Si](C)(C)CSC + hydrogen atom ([H]) | 101.4 |
| C-H | [CH2]SC[Si](C)(C)C + hydrogen atom ([H]) | 93.5 |
| C-Si | CSC[Si](C)C + methyl radical ([CH3]) | 92.7 |
| C-H | CS[CH][Si](C)(C)C + hydrogen atom ([H]) | 88.8 |
| C-Si | [CH2]SC + C[Si](C)C | 83.9 |
| C-S | C[S] + [CH2][Si](C)(C)C | 71.6 |
| C-S | methyl radical ([CH3]) + C[Si](C)(C)C[S] | 70.4 |